# Conformers of C#C[C@@H]1C[C@@H]2[C@H]1[C@@H](OCC1CCCCCC1)O[C@@]2(Cl)C(F)(F)F, computed (gas phase, atoms numbered as in the SMILES, hydrogens last, machine-learned potential, ±0.1 kcal/mol)

conformer  shape                                                                           energy above the lowest (kcal/mol)
1          C6-C7-O8-C9 179°; C7-O8-C9-C10 175°; O8-C9-C10-C11 -178°; O17-C18-C20-F21 -56°  0.00
2          C6-C7-O8-C9 180°; C7-O8-C9-C10 175°; O8-C9-C10-C11 -174°; O17-C18-C20-F21 -56°  0.12
3          C6-C7-O8-C9 177°; C7-O8-C9-C10 180°; O8-C9-C10-C11 178°; O17-C18-C20-F21 64°    0.19
4          C6-C7-O8-C9 179°; C7-O8-C9-C10 -176°; O8-C9-C10-C11 -57°; O17-C18-C20-F21 -56°  0.36
5          C6-C7-O8-C9 -177°; C7-O8-C9-C10 177°; O8-C9-C10-C11 -59°; O17-C18-C20-F21 -53°  1.10